Reaction energies, computed (gas phase, 298.15 K, ±3 kJ/mol)

{"reaction": "CN(C)C=CN=[N+]=[N-] + Cl (hydrogen chloride) -> CN(C)C(Cl)CN=[N+]=[N-]", "heat_of_reaction_kj_per_mol": -63.4, "gibbs_energy_of_reaction_kj_per_mol": -17.2}
{"reaction": "COC(=O)C=CN=[N+]=[N-] + Cl (hydrogen chloride) -> COC(=O)CC(Cl)N=[N+]=[N-]", "heat_of_reaction_kj_per_mol": -43.9, "gibbs_energy_of_reaction_kj_per_mol": 0.3}
{"reaction": "COc1ccc(C=CN=[N+]=[N-])cc1 + Cl (hydrogen chloride) -> COc1ccc(C(Cl)CN=[N+]=[N-])cc1", "heat_of_reaction_kj_per_mol": -41.5, "gibbs_energy_of_reaction_kj_per_mol": 4.4}